**Isomers, calculated (gas phase, 298.15 K)**

C7H13O5P (±0.2 kcal/mol):

isomer	ΔH relative to the lowest isomer listed (kcal/mol)
CC(=O)[C@H]1CCC[C@H]1OP(=O)(O)O	0.6
CC(=O)[C@H]1CCC[C@@H]1OP(=O)(O)O	0.0

C17H24N2OS (±0.9 kcal/mol):

isomer	ΔH relative to the lowest isomer listed (kcal/mol)
C(=C/[C@H]1C[C@H]2CCNCC[C@@H]2CCS1)/Oc1cccnc1	44.5
C=C[C@]1(Oc2ccsc2C(C)(C)C)CCCN[C@@H](C#N)C1	44.3
CN(CN[C@]12CCCC[C@@H]1SCC2)C(=O)c1ccccc1	0.0

C7H10O4 (±0.5 kcal/mol):

isomer	ΔH relative to the lowest isomer listed (kcal/mol)
COC(=O)/C=C\[C@H](C=O)OC	22.6
C#CC[C@](O)(CC(=O)O)OC	20.4
COC(=O)[C@H]1O[C@H]1CC(C)=O	15.7
O=CCOC(=O)/C=C/CCO	11.6
COC[C@H]1C(=O)OC[C@@H]1C=O	6.3
CC(=O)CCC(=O)C(=O)CO	0.0

C5H9NO2 (±0.4 kcal/mol):

isomer	ΔH relative to the lowest isomer listed (kcal/mol)
CC(=O)C/N=C/CO	22.2
NC(=O)[C@H]1CCOC1	0.0

C6H10BNO3 (±0.5 kcal/mol):

isomer	ΔH relative to the lowest isomer listed (kcal/mol)
C#CCCC(=O)NCB(O)O	20.5
N#C[C@](O)(CB(O)O)C1CC1	18.6
CC(=O)NC=C=CCB(O)O	16.2
O=C(CB(O)O)/N=C/C1CC1	14.1
CC(=O)NCC=C=CB(O)O	11.6
CC(=O)N/C=C/C=C/B(O)O	0.0

C5H7BO3 (±0.4 kcal/mol):

isomer	ΔH relative to the lowest isomer listed (kcal/mol)
C#C/C=C/[C@H](O)B(O)O	45.1
C=C/C=C/C(=O)B(O)O	18.1
O=C/C=C/C=C/B(O)O	15.7
C=C/C=C(/C=O)B(O)O	10.8
Cc1cc(B(O)O)co1	0.0

C4H10BNO3 (±0.4 kcal/mol):

isomer	ΔH relative to the lowest isomer listed (kcal/mol)
CN(/C=C\O)CB(O)O	19.3
NC/C=C(\O)CB(O)O	0.0

C12H10O2 (±0.2 kcal/mol):

isomer	ΔH relative to the lowest isomer listed (kcal/mol)
C#C/C=C\[C@H](C=O)Oc1ccccc1	0.2
C#C/C=C/[C@H](C=O)Oc1ccccc1	0.0